Relaxed molecules: calculated positions (Å); atoms in the order of the SMILES, hydrogens last

| atom | x (Å) | y (Å) | z (Å) |
| --- | --- | --- | --- |
| C1 | 3.083 | -0.242 | -0.119 |
| C2 | 1.615 | -0.597 | -0.170 |
| C3 | 1.174 | -1.450 | 1.007 |
| C4 | -0.293 | -1.786 | 1.004 |
| C5 | -0.954 | -2.194 | 2.287 |
| C6 | -1.271 | -0.858 | 1.672 |
| O7 | 0.890 | 0.659 | -0.131 |
| C8 | -0.191 | 0.771 | -0.904 |
| O9 | -0.559 | -0.072 | -1.690 |
| C10 | -0.898 | 2.074 | -0.632 |
| C11 | -1.593 | 2.762 | -1.801 |
| N12 | -2.120 | 1.952 | -2.744 |
| O13 | -1.699 | 3.972 | -1.811 |
| H14 | 3.311 | 0.297 | 0.799 |
| H15 | 3.683 | -1.151 | -0.148 |
| H16 | 3.357 | 0.381 | -0.967 |
| H17 | 1.365 | -1.093 | -1.105 |
| H18 | 1.766 | -2.370 | 0.985 |
| H19 | 1.428 | -0.929 | 1.935 |
| H20 | -0.650 | -2.274 | 0.107 |
| H21 | -0.345 | -2.199 | 3.179 |
| H22 | -1.711 | -2.961 | 2.250 |
| H23 | -0.869 | 0.021 | 2.157 |
| H24 | -2.242 | -0.729 | 1.217 |
| H25 | -1.667 | 1.853 | 0.112 |
| H26 | -0.214 | 2.789 | -0.186 |
| H27 | -1.864 | 0.979 | -2.759 |
| H28 | -2.535 | 2.390 | -3.546 |

Bonds of each atom but hydrogen, with their lengths:
C1: C2 1.511, H14 1.089, H15 1.090, H16 1.087
C2: C1 1.511, C3 1.519, O7 1.451, H17 1.088
C3: C2 1.519, C4 1.505, H18 1.094, H19 1.094
C4: C3 1.505, C5 1.500, C6 1.505, H20 1.082
C5: C4 1.500, C6 1.505, H21 1.080, H22 1.078
C6: C4 1.505, C5 1.505, H23 1.081, H24 1.080
O7: C2 1.451, C8 1.334
C8: O7 1.334, O9 1.210, C10 1.507
O9: C8 1.210
C10: C8 1.507, C11 1.524, H25 1.093, H26 1.085
C11: C10 1.524, N12 1.350, O13 1.215
N12: C11 1.350, H27 1.006, H28 1.004
O13: C11 1.215

Double bonds: C8=O9, C11=O13

SMILES: C[C@@H](CC1CC1)OC(=O)CC(N)=O

| atom | x (Å) | y (Å) | z (Å) |
| --- | --- | --- | --- |
| C1 | 3.311 | 0.702 | 0.228 |
| N2 | 2.470 | 1.089 | 1.348 |
| C3 | 2.424 | 0.049 | 2.363 |
| C4 | 1.180 | 1.525 | 0.948 |
| O5 | 0.437 | 0.481 | 0.322 |
| C6 | -0.854 | 0.917 | -0.076 |
| Si7 | -1.745 | -0.536 | -0.882 |
| C8 | -1.871 | -1.917 | 0.365 |
| C9 | -3.444 | 0.044 | -1.398 |
| C10 | -0.758 | -1.087 | -2.365 |
| H11 | 4.330 | 0.552 | 0.582 |
| H12 | 2.970 | -0.220 | -0.257 |
| H13 | 3.318 | 1.500 | -0.513 |
| H14 | 1.782 | 0.370 | 3.181 |
| H15 | 3.428 | -0.112 | 2.755 |
| H16 | 2.043 | -0.903 | 1.974 |
| H17 | 1.282 | 2.356 | 0.241 |
| H18 | 0.627 | 1.871 | 1.828 |
| H19 | -0.774 | 1.762 | -0.776 |
| H20 | -1.419 | 1.286 | 0.793 |
| H21 | -2.432 | -1.602 | 1.246 |
| H22 | -2.371 | -2.789 | -0.057 |
| H23 | -0.877 | -2.220 | 0.693 |
| H24 | -4.003 | -0.765 | -1.873 |
| H25 | -3.384 | 0.866 | -2.113 |
| H26 | -4.025 | 0.386 | -0.541 |
| H27 | -1.228 | -1.939 | -2.859 |
| H28 | -0.666 | -0.285 | -3.098 |
| H29 | 0.247 | -1.381 | -2.063 |

Bonds of each atom but hydrogen, with their lengths:
C1: N2 1.453, H11 1.089, H12 1.096, H13 1.089
N2: C1 1.453, C3 1.454, C4 1.419
C3: N2 1.454, H14 1.088, H15 1.090, H16 1.097
C4: N2 1.419, O5 1.426, H17 1.096, H18 1.095
O5: C4 1.426, C6 1.420
C6: O5 1.420, Si7 1.885, H19 1.100, H20 1.100
Si7: C6 1.885, C8 1.865, C9 1.868, C10 1.865
C8: Si7 1.865, H21 1.091, H22 1.090, H23 1.090
C9: Si7 1.868, H24 1.092, H25 1.091, H26 1.090
C10: Si7 1.865, H27 1.091, H28 1.090, H29 1.090

SMILES: CN(C)COC[Si](C)(C)C

| atom | x (Å) | y (Å) | z (Å) |
| --- | --- | --- | --- |
| C1 | -2.700 | 1.345 | -0.630 |
| P2 | -1.864 | 0.254 | -1.851 |
| C3 | -1.776 | -1.293 | -0.877 |
| C4 | -0.158 | 0.868 | -1.651 |
| C5 | 0.843 | 0.149 | -1.215 |
| C6 | 1.817 | -0.612 | -0.781 |
| C7 | 2.263 | -0.695 | 0.654 |
| C8 | 1.468 | 0.230 | 1.571 |
| C9 | 1.916 | 0.123 | 2.958 |
| N10 | 2.285 | 0.021 | 4.049 |
| H11 | -2.237 | 1.287 | 0.355 |
| H12 | -3.747 | 1.053 | -0.552 |
| H13 | -2.665 | 2.376 | -0.980 |
| H14 | -1.165 | -2.026 | -1.401 |
| H15 | -2.783 | -1.697 | -0.779 |
| H16 | -1.357 | -1.129 | 0.117 |
| H17 | 0.027 | 1.881 | -1.997 |
| H18 | 2.358 | -1.223 | -1.495 |
| H19 | 3.324 | -0.444 | 0.719 |
| H20 | 2.171 | -1.724 | 1.005 |
| H21 | 0.406 | -0.013 | 1.529 |
| H22 | 1.571 | 1.266 | 1.249 |

Bonds of each atom but hydrogen, with their lengths:
C1: P2 1.838, H11 1.090, H12 1.090, H13 1.089
P2: C1 1.838, C3 1.830, C4 1.824
C3: P2 1.830, H14 1.089, H15 1.089, H16 1.091
C4: P2 1.824, C5 1.307, H17 1.086
C5: C4 1.307, C6 1.310
C6: C5 1.310, C7 1.505, H18 1.084
C7: C6 1.505, C8 1.526, H19 1.092, H20 1.091
C8: C7 1.526, C9 1.461, H21 1.090, H22 1.090
C9: C8 1.461, N10 1.156
N10: C9 1.156

Double bonds: C4=C5, C5=C6
Triple bond: C9#N10

SMILES: CP(C)C=C=CCCC#N

| atom | x (Å) | y (Å) | z (Å) |
| --- | --- | --- | --- |
| C1 | -1.411 | 0.948 | 0.956 |
| C2 | -0.250 | 0.014 | 0.635 |
| C3 | 1.045 | 0.558 | 1.228 |
| C4 | -0.128 | -0.191 | -0.870 |
| C5 | 0.998 | -1.129 | -1.266 |
| O6 | -1.380 | -0.712 | -1.312 |
| H7 | -1.231 | 1.936 | 0.526 |
| H8 | -2.345 | 0.567 | 0.553 |
| H9 | -1.518 | 1.068 | 2.033 |
| H10 | -0.458 | -0.968 | 1.069 |
| H11 | 0.910 | 0.779 | 2.286 |
| H12 | 1.332 | 1.487 | 0.731 |
| H13 | 1.872 | -0.144 | 1.137 |
| H14 | 0.040 | 0.792 | -1.333 |
| H15 | 0.971 | -1.318 | -2.341 |
| H16 | 0.892 | -2.082 | -0.749 |
| H17 | 1.973 | -0.706 | -1.034 |
| H18 | -1.309 | -0.902 | -2.249 |

Bonds of each atom but hydrogen, with their lengths:
C1: C2 1.524, H7 1.092, H8 1.086, H9 1.089
C2: C1 1.524, C3 1.525, C4 1.524, H10 1.094
C3: C2 1.525, H11 1.089, H12 1.092, H13 1.089
C4: C2 1.524, C5 1.518, O6 1.426, H14 1.099
C5: C4 1.518, H15 1.092, H16 1.089, H17 1.088
O6: C4 1.426, H18 0.959

SMILES: CC(C)[C@@H](C)O

| atom | x (Å) | y (Å) | z (Å) |
| --- | --- | --- | --- |
| C1 | -1.500 | 0.707 | -0.361 |
| C2 | -0.630 | 1.573 | -1.084 |
| C3 | 0.637 | 1.055 | -0.975 |
| C4 | 1.920 | 1.492 | -1.541 |
| C5 | 2.796 | 0.574 | -2.275 |
| O6 | 3.086 | 0.931 | -0.919 |
| N7 | 0.561 | -0.084 | -0.219 |
| C8 | -0.735 | -0.302 | 0.177 |
| C9 | -1.089 | -1.441 | 1.041 |
| C10 | -2.282 | -1.327 | 1.944 |
| C11 | -0.903 | -1.327 | 2.537 |
| H12 | -2.565 | 0.809 | -0.249 |
| H13 | -0.903 | 2.459 | -1.631 |
| H14 | 1.995 | 2.549 | -1.766 |
| H15 | 3.491 | 0.966 | -3.007 |
| H16 | 2.472 | -0.448 | -2.417 |
| H17 | 1.369 | -0.573 | 0.124 |
| H18 | -0.906 | -2.423 | 0.622 |
| H19 | -2.893 | -2.205 | 2.080 |
| H20 | -2.818 | -0.391 | 1.933 |
| H21 | -0.522 | -0.388 | 2.910 |
| H22 | -0.580 | -2.206 | 3.073 |

Bonds of each atom but hydrogen, with their lengths:
C1: C2 1.425, C8 1.376, H12 1.076
C2: C1 1.425, C3 1.373, H13 1.076
C3: C2 1.373, C4 1.469, N7 1.369
C4: C3 1.469, C5 1.466, O6 1.436, H14 1.083
C5: C4 1.466, O6 1.432, H15 1.083, H16 1.081
O6: C4 1.436, C5 1.432
N7: C3 1.369, C8 1.373, H17 1.005
C8: C1 1.376, N7 1.373, C9 1.473
C9: C8 1.473, C10 1.501, C11 1.512, H18 1.083
C10: C9 1.501, C11 1.501, H19 1.078, H20 1.079
C11: C9 1.512, C10 1.501, H21 1.080, H22 1.079

Aromatic bonds: C1:C2, C1:C8, C2:C3, C3:N7, N7:C8

SMILES: c1cc([C@@H]2CO2)[nH]c1C1CC1

| atom | x (Å) | y (Å) | z (Å) |
| --- | --- | --- | --- |
| F1 | -1.298 | 3.269 | 0.475 |
| C2 | -1.169 | 2.136 | -0.184 |
| F3 | -1.938 | 1.217 | 0.401 |
| F4 | -1.637 | 2.305 | -1.422 |
| O5 | 0.138 | 1.801 | -0.171 |
| C6 | 0.528 | 0.717 | -0.985 |
| O7 | 0.119 | -0.519 | -0.448 |
| C8 | 0.830 | -1.046 | 0.567 |
| S9 | 2.131 | -0.397 | 1.278 |
| C10 | 0.226 | -2.355 | 0.966 |
| Br11 | 0.583 | -3.684 | -0.409 |
| H12 | 1.610 | 0.773 | -1.031 |
| H13 | 0.058 | 0.777 | -1.961 |
| H14 | -0.854 | -2.276 | 1.042 |
| H15 | 0.672 | -2.720 | 1.881 |

Bonds of each atom but hydrogen, with their lengths:
F1: C2 1.317
C2: F1 1.317, F3 1.333, F4 1.334, O5 1.349
F3: C2 1.333
F4: C2 1.334
O5: C2 1.349, C6 1.411
C6: O5 1.411, O7 1.408, H12 1.084, H13 1.085
O7: C6 1.408, C8 1.347
C8: O7 1.347, S9 1.618, C10 1.496
S9: C8 1.618
C10: C8 1.496, Br11 1.945, H14 1.086, H15 1.081
Br11: C10 1.945

Double bond: C8=S9

SMILES: FC(F)(F)OCOC(=S)CBr

| atom | x (Å) | y (Å) | z (Å) |
| --- | --- | --- | --- |
| C1 | -1.467 | 3.718 | -1.490 |
| C2 | -1.415 | 2.406 | -1.698 |
| C3 | -0.202 | 1.578 | -1.416 |
| C4 | -0.521 | 0.374 | -0.568 |
| O5 | -1.596 | -0.091 | -0.356 |
| O6 | 0.663 | -0.139 | -0.080 |
| N7 | 0.466 | -1.305 | 0.668 |
| C8 | 1.574 | -1.720 | 1.134 |
| C9 | 1.575 | -2.962 | 1.969 |
| N10 | 0.370 | -3.541 | 2.142 |
| O11 | 2.621 | -3.374 | 2.433 |
| H12 | -2.358 | 4.285 | -1.714 |
| H13 | -0.621 | 4.260 | -1.088 |
| H14 | -2.276 | 1.880 | -2.088 |
| H15 | 0.578 | 2.162 | -0.930 |
| H16 | 0.228 | 1.190 | -2.344 |
| H17 | 2.526 | -1.227 | 0.970 |
| H18 | 0.312 | -4.364 | 2.713 |
| H19 | -0.454 | -3.128 | 1.744 |

Bonds of each atom but hydrogen, with their lengths:
C1: C2 1.329, H12 1.080, H13 1.082
C2: C1 1.329, C3 1.495, H14 1.082
C3: C2 1.495, C4 1.507, H15 1.089, H16 1.094
C4: C3 1.507, O5 1.190, O6 1.380
O5: C4 1.190
O6: C4 1.380, N7 1.399
N7: O6 1.399, C8 1.272
C8: N7 1.272, C9 1.497, H17 1.085
C9: C8 1.497, N10 1.348, O11 1.216
N10: C9 1.348, H18 1.003, H19 1.004
O11: C9 1.216

Double bonds: C1=C2, C4=O5, N7=C8, C9=O11

SMILES: C=CCC(=O)O/N=C/C(N)=O

| atom | x (Å) | y (Å) | z (Å) |
| --- | --- | --- | --- |
| O1 | -1.218 | 1.058 | 2.218 |
| C2 | -1.612 | 1.570 | 0.959 |
| C3 | -1.683 | 0.487 | -0.112 |
| C4 | -0.340 | -0.147 | -0.347 |
| C5 | 0.023 | -1.323 | 0.308 |
| C6 | 1.288 | -1.882 | 0.142 |
| C7 | 2.185 | -1.243 | -0.691 |
| F8 | 3.407 | -1.775 | -0.860 |
| C9 | 1.867 | -0.074 | -1.358 |
| C10 | 0.600 | 0.467 | -1.178 |
| H11 | -0.349 | 0.661 | 2.113 |
| H12 | -2.596 | 2.009 | 1.112 |
| H13 | -0.932 | 2.365 | 0.634 |
| H14 | -2.403 | -0.270 | 0.203 |
| H15 | -2.052 | 0.934 | -1.037 |
| H16 | -0.694 | -1.814 | 0.953 |
| H17 | 1.574 | -2.796 | 0.641 |
| H18 | 2.598 | 0.391 | -2.003 |
| H19 | 0.337 | 1.380 | -1.696 |

Bonds of each atom but hydrogen, with their lengths:
O1: C2 1.415, H11 0.961
C2: O1 1.415, C3 1.525, H12 1.088, H13 1.095
C3: C2 1.525, C4 1.504, H14 1.091, H15 1.092
C4: C3 1.504, C5 1.394, C10 1.397
C5: C4 1.394, C6 1.393, H16 1.082
C6: C5 1.393, C7 1.381, H17 1.080
C7: C6 1.381, F8 1.343, C9 1.383
F8: C7 1.343
C9: C7 1.383, C10 1.389, H18 1.080
C10: C4 1.397, C9 1.389, H19 1.082

Aromatic bonds: C4:C5, C4:C10, C5:C6, C6:C7, C7:C9, C9:C10

SMILES: OCCc1ccc(F)cc1